## Computed weakest bonds (isolated molecules, 298.15 K, ±0.02 eV)

molecule	weakest bond	bond dissociation enthalpy (eV)
COC(=O)CC(C)O[N+](=O)[O-]	N-O	1.835
CSCCCCC(=O)OO	O-O	1.976